Effects of one substituent, calculated (isolated molecules, 298.15 K, ±0.02 eV)

Addition of water to the C≡N bond with O:

substituent	molecule	product	reaction enthalpy (eV)
methyl	CC(O)(C#N)CN	CC(O)(CN)C(N)=O	-0.976
trifluoromethoxy	N#CC(O)(CN)OC(F)(F)F	NCC(O)(OC(F)(F)F)C(N)=O	-1.144
isopropenyl	C=C(C)C(O)(C#N)CN	C=C(C)C(O)(CN)C(N)=O	-0.975
fluoro	N#CC(O)(F)CN	NCC(O)(F)C(N)=O	-1.162
2-hydroxyethyl	N#CC(O)(CN)CCO	NCC(O)(CCO)C(N)=O	-1.005
methylsulfonyl	CS(=O)(=O)C(O)(C#N)CN	CS(=O)(=O)C(O)(CN)C(N)=O	-1.027
H	N#CC(O)CN	NCC(O)C(N)=O	-0.994

Bond dissociation enthalpy:

substituent	molecule	product	bond dissociation enthalpy (eV)
methylthio	CSCOC(=O)C(N)F	[CH2]SC + NC(F)C([O])=O	3.623
aminomethyl	NCCOC(=O)C(N)F	[CH2]CN + NC(F)C([O])=O	4.045
amino	NCOC(=O)C(N)F	[CH2]N + NC(F)C([O])=O	3.914
fluoro	NC(F)C(=O)OCF	NC(F)C([O])=O + [CH2]F	4.143
nitro	NC(F)C(=O)OC[N+](=O)[O-]	NC(F)C([O])=O + [CH2][N+](=O)[O-]	3.852
methoxy	COCOC(=O)C(N)F	[CH2]OC + NC(F)C([O])=O	4.001
mercapto	NC(F)C(=O)OCS	NC(F)C([O])=O + [CH2]S	3.711
chloro	NC(F)C(=O)OCCl	NC(F)C([O])=O + [CH2]Cl	3.812
hydroxy	NC(F)C(=O)OCO	NC(F)C([O])=O + [CH2]O	4.136
acetyl	CC(=O)COC(=O)C(N)F	[CH2]C(C)=O + NC(F)C([O])=O	3.657
methoxycarbonyl	COC(=O)COC(=O)C(N)F	[CH2]C(=O)OC + NC(F)C([O])=O	3.702
methyl	CCOC(=O)C(N)F	[CH2]C + NC(F)C([O])=O	4.012
bromo	NC(F)C(=O)OCBr	NC(F)C([O])=O + [CH2]Br	3.841
ethyl	CCCOC(=O)C(N)F	[CH2]CC + NC(F)C([O])=O	4.026
dimethylamino	CN(C)COC(=O)C(N)F	[CH2]N(C)C + NC(F)C([O])=O	3.833
phenyl	NC(F)C(=O)OCc1ccccc1	NC(F)C([O])=O + [CH2]c1ccccc1	3.436
tert-butyl	CC(C)(C)COC(=O)C(N)F	[CH2]C(C)(C)C + NC(F)C([O])=O	4.066
H	COC(=O)C(N)F	[CH3] + NC(F)C([O])=O	3.923
methylsulfonyl	CS(=O)(=O)COC(=O)C(N)F	[CH2]S(C)(=O)=O + NC(F)C([O])=O	3.888
carbamoyl	NC(=O)COC(=O)C(N)F	[CH2]C(N)=O + NC(F)C([O])=O	3.776

substituent	molecule	product	bond dissociation enthalpy (eV)
amino	NCS(=O)(=O)NCF	NC[S](=O)=O + [NH]CF	3.178
aminomethyl	NCCS(=O)(=O)NCF	NCC[S](=O)=O + [NH]CF	3.237
carbamoyl	NC(=O)CS(=O)(=O)NCF	NC(=O)C[S](=O)=O + [NH]CF	3.317
formyl	O=CCS(=O)(=O)NCF	O=CC[S](=O)=O + [NH]CF	3.351
cyano	N#CCS(=O)(=O)NCF	N#CC[S](=O)=O + [NH]CF	3.375
dimethylamino	CN(C)CS(=O)(=O)NCF	CN(C)C[S](=O)=O + [NH]CF	2.926
H	CS(=O)(=O)NCF	C[S](=O)=O + [NH]CF	3.274
ethyl	CCCS(=O)(=O)NCF	CCC[S](=O)=O + [NH]CF	3.259
hydroxy	O=S(=O)(CO)NCF	O=[S](=O)CO + [NH]CF	3.250
fluoro	O=S(=O)(CF)NCF	O=[S](=O)CF + [NH]CF	3.317
phenyl	O=S(=O)(Cc1ccccc1)NCF	O=[S](=O)Cc1ccccc1 + [NH]CF	3.307
methylthio	CSCS(=O)(=O)NCF	CSC[S](=O)=O + [NH]CF	3.290
mercapto	O=S(=O)(CS)NCF	O=[S](=O)CS + [NH]CF	3.286
carboxy	O=C(O)CS(=O)(=O)NCF	O=C(O)C[S](=O)=O + [NH]CF	3.394
ethynyl	C#CCS(=O)(=O)NCF	C#CC[S](=O)=O + [NH]CF	3.307
nitro	O=[N+]([O-])CS(=O)(=O)NCF	O=[N+]([O-])C[S](=O)=O + [NH]CF	3.402
acetoxy	CC(=O)OCS(=O)(=O)NCF	CC(=O)OC[S](=O)=O + [NH]CF	3.293
hydroxymethyl	O=S(=O)(CCO)NCF	O=[S](=O)CCO + [NH]CF	3.270
acetamido	CC(=O)NCS(=O)(=O)NCF	CC(=O)NC[S](=O)=O + [NH]CF	3.265
vinyl	C=CCS(=O)(=O)NCF	C=CC[S](=O)=O + [NH]CF	3.302